Conformers, calculated (gas phase, atoms numbered as in the SMILES, hydrogens last, ±0.1 kcal/mol)

CC(=O)[C@H]1C[C@@H](S)O[C@@H]2CCCO[C@@H]2C1:

conformer  shape                                                                        ΔE (kcal/mol)
1          C1-C2-C4-C5 155°; C5-C6-S7-H23 -170°; O8 on C9 axial; C15 on C14 equatorial  0.00
2          C1-C2-C4-C5 85°; C5-C6-S7-H23 -170°; O8 on C9 axial; C15 on C14 equatorial   0.38
3          C1-C2-C4-C5 153°; C5-C6-S7-H23 32°; O8 on C9 axial; C15 on C14 equatorial    1.23
4          C1-C2-C4-C5 86°; C5-C6-S7-H23 37°; O8 on C9 axial; C15 on C14 equatorial     1.57
5          C1-C2-C4-C5 138°; C5-C6-S7-H23 55°; O8 on C9 axial; C15 on C14 equatorial    4.43

CC(=O)[C@@H]1C[C@]1(Nc1nncc2nnnc(C(F)(F)F)c12)P(C)C:

conformer  shape                                                                                          ΔE (kcal/mol)
1          C1-C2-C4-C5 174°; C5-C6-N7-C8 131°; C6-N7-C8-N9 -2°; N15-C16-C17-F18 -5°; C5-C6-P22-C23 -178°  0.00
2          C1-C2-C4-C5 175°; C5-C6-N7-C8 130°; C6-N7-C8-N9 -3°; N15-C16-C17-F18 3°; C5-C6-P22-C23 -179°   0.12
3          C1-C2-C4-C5 -17°; C5-C6-N7-C8 -64°; C6-N7-C8-N9 2°; N15-C16-C17-F18 4°; C5-C6-P22-C23 -153°    1.45
4          C1-C2-C4-C5 -170°; C5-C6-N7-C8 -61°; C6-N7-C8-N9 1°; N15-C16-C17-F18 127°; C5-C6-P22-C23 108°  2.46
5          C1-C2-C4-C5 172°; C5-C6-N7-C8 138°; C6-N7-C8-N9 -9°; N15-C16-C17-F18 -125°; C5-C6-P22-C23 70°  2.49

CC(=O)[C@@H]1C[C@@H]1C#COCO:

conformer  shape                                                                                       ΔE (kcal/mol)
1          C1-C2-C4-C5 -170°; C8-O9-C10-O11 -65°; O9-C10-O11-H21 81°; hydrogen bond O11-H···O3 1.90 Å  0.00
2          C1-C2-C4-C5 -163°; C8-O9-C10-O11 60°; O9-C10-O11-H21 -80°; hydrogen bond O11-H···O3 1.92 Å  0.13
3          C1-C2-C4-C5 -22°; C8-O9-C10-O11 -59°; O9-C10-O11-H21 85°; hydrogen bond O11-H···O3 2.04 Å   4.95

CC(=O)[C@@H]1C[C@@H]1S(=O)(=O)CC=O:

conformer  shape                                                                        ΔE (kcal/mol)
1          C1-C2-C4-C5 -34°; C5-C6-S7-O8 98°; C6-S7-C10-C11 -70°; S7-C10-C11-O12 94°    0.00
2          C1-C2-C4-C5 -34°; C5-C6-S7-O8 -33°; C6-S7-C10-C11 -61°; S7-C10-C11-O12 22°   0.38
3          C1-C2-C4-C5 -149°; C5-C6-S7-O8 -1°; C6-S7-C10-C11 -53°; S7-C10-C11-O12 101°  1.66